Tautomers, computed (gas phase, 298.15 K, ±1.5 kJ/mol):

{"tautomer_a": "Cc1nccc(Br)n1", "tautomer_b": "C=C1N=CC=C(Br)N1", "delta_h_a_to_b_kj_per_mol": 109, "delta_g_a_to_b_kj_per_mol": 109, "b_at_equilibrium": "<1"}
{"tautomer_a": "Cc1nccc(Br)n1", "tautomer_b": "C=C1N=C(Br)C=CN1", "delta_h_a_to_b_kj_per_mol": 94, "delta_g_a_to_b_kj_per_mol": 96, "b_at_equilibrium": "<1"}